## Acidities (computed, isolated molecules, 298.15 K, machine-learned potential, ±3 kJ/mol)

### N#Cc1cccc(S(=O)(=O)NCC(N)=O)c1

ion formed,atom,deprotonation enthalpy (kJ/mol)
N#Cc1cccc(S(=O)(=O)[N-]CC(N)=O)c1,N,1362.9
N#Cc1cccc(S(=O)(=O)NCC([NH-])=O)c1,N,1405.6
N#Cc1cccc(S(=O)(=O)N[CH-]C(N)=O)c1,C,1454.1

### N#Cc1cccc(S(=O)(=O)NCC=O)c1

ion formed,atom,deprotonation enthalpy (kJ/mol)
N#Cc1cccc(S(=O)(=O)[N-]CC=O)c1,N,1373.2
N#Cc1cccc(S(=O)(=O)N[CH-]C=O)c1,C,1394.1

### N#Cc1cccc(S(=O)(=O)NCCN)c1

ion formed,atom,deprotonation enthalpy (kJ/mol)
N#Cc1cccc(S(=O)(=O)[N-]CCN)c1,N,1395.7

### N#Cc1cccc(S(=O)(=O)NCCl)c1

ion formed,atom,deprotonation enthalpy (kJ/mol)
N#Cc1cccc(S(=O)(=O)[N-]CCl)c1,N,1352.8